Conformers of O=[N+]([O-])[C@]12CCCC[C@@H]1OCN2 (calculated, isolated molecules, atoms numbered as in the SMILES, hydrogens last, ±0.1 kcal/mol)

conformer: shape | energy above the lowest (kcal/mol)
- 1: O1-N2-C4-C5 -119°; N2 on C4 axial; N12 on C4 equatorial; O10 on C9 equatorial | 0.00
- 2: O1-N2-C4-C5 157°; N2 on C4 axial; N12 on C4 equatorial; O10 on C9 equatorial | 3.11
- 3: O1-N2-C4-C5 -134° | 3.61
- 4: O1-N2-C4-C5 -158° | 6.43